# Vibrations, computed (isolated molecules, harmonic)

## C#C[C@H]1C[C@H](Cl)CCC1=O, C8H9ClO

Frequencies (harmonic, cm-1): 72, 87, 125, 190, 224, 252, 320, 353, 416, 430, 453, 536, 607, 656, 660, 706, 747, 805, 866, 889, 940, 980, 995, 1038, 1101, 1127, 1152, 1183, 1236, 1260, 1270, 1297, 1326, 1334, 1359, 1384, 1396, 1477, 1490, 1508, 1786, 2170, 3046, 3052, 3053, 3088, 3091, 3113, 3120, 3132, 3460
Zero-point energy: 397 kJ/mol
Entropy at 298.15 K (vibrations below 60 cm^-1 counted as 60): 404.7 J/(mol K)
Rotational constants (GHz): 1.697, 0.814, 0.664

## C#C[C@H]1C[C@@H](Cl)CCC1=O, C8H9ClO

Frequencies (harmonic, cm-1): 65, 101, 119, 190, 210, 257, 322, 362, 382, 419, 453, 515, 592, 658, 660, 690, 752, 799, 863, 906, 923, 1000, 1036, 1066, 1089, 1111, 1138, 1169, 1221, 1262, 1282, 1299, 1315, 1343, 1369, 1386, 1392, 1478, 1494, 1510, 1791, 2185, 3013, 3034, 3052, 3058, 3073, 3113, 3122, 3129, 3465
Zero-point energy: 396 kJ/mol
Entropy at 298.15 K (vibrations below 60 cm^-1 counted as 60): 406.4 J/(mol K)
Rotational constants (GHz): 1.894, 0.744, 0.563

## C#C[C@H]1C[C@@H](N(C)C)CCC1=O, C10H15NO

Frequencies (harmonic, cm-1): 56, 67, 105, 114, 174, 182, 241, 254, 256, 300, 340, 364, 376, 419, 440, 478, 511, 556, 595, 652, 654, 710, 756, 836, 875, 898, 922, 996, 1024, 1064, 1071, 1078, 1099, 1115, 1122, 1137, 1162, 1190, 1209, 1262, 1270, 1286, 1315, 1320, 1344, 1356, 1378, 1386, 1419, 1446, 1474, 1480, 1491, 1494, 1504, 1510, 1515, 1526, 1787, 2182, 2952, 2961, 3004, 3013, 3031, 3044, 3049, 3072, 3082, 3102, 3104, 3120, 3124, 3132, 3465
Zero-point energy: 612 kJ/mol
Entropy at 298.15 K (vibrations below 60 cm^-1 counted as 60): 456.9 J/(mol K)
Rotational constants (GHz): 1.473, 0.623, 0.496

## C#C[C@H]1C[C@@H](O)CCC1=O, C8H10O2

Frequencies (harmonic, cm-1): 69, 111, 126, 200, 224, 274, 326, 352, 371, 421, 431, 504, 531, 592, 656, 657, 714, 754, 848, 885, 921, 1000, 1019, 1068, 1085, 1104, 1114, 1129, 1153, 1226, 1265, 1278, 1295, 1316, 1345, 1354, 1380, 1405, 1446, 1480, 1494, 1513, 1788, 2183, 2974, 3012, 3032, 3043, 3052, 3095, 3109, 3128, 3466, 3838
Zero-point energy: 432 kJ/mol
Entropy at 298.15 K (vibrations below 60 cm^-1 counted as 60): 401.5 J/(mol K)
Rotational constants (GHz): 2.111, 1.030, 0.737